Calculated bond lengths and angles of O=C(O)c1cccc(CO)n1 (gas phase, atoms numbered as in the SMILES, hydrogens last):

bond	length (Å)
O1=C2	1.200
C2-O3	1.335
C2-C4	1.503
C4:C5	1.387
C5:C6	1.387
C6:C7	1.390
C7:C8	1.391
C8-C9	1.501
C9-O10	1.414
C8:N11	1.335
N11:C4	1.335
O3-H12	0.973
C5-H13	1.079
C6-H14	1.080
C7-H15	1.078
C9-H16	1.093
C9-H17	1.093
O10-H18	0.958

angle	value (degrees)
O1-C2-O3	123.1
O1-C2-C4	123.1
O3-C2-C4	113.8
C2-C4-C5	120.6
C2-C4-N11	115.6
C5-C4-N11	123.8
C4-C5-C6	117.6
C5-C6-C7	119.3
C6-C7-C8	118.8
C7-C8-C9	122.5
C7-C8-N11	122.3
C9-C8-N11	115.2
C8-C9-O10	109.2
C8-N11-C4	118.2